Geometry, computed (isolated molecules, Å, at the energy minimum):

32
C11H15F3N2O
F -0.10 2.51 3.67
H 2.15 0.55 -0.01
H -0.38 -2.77 -4.59
C -0.31 -2.40 -3.58
H -1.28 0.88 -1.26
N -1.36 -1.79 -1.53
H 1.40 2.15 -0.09
C 1.46 0.60 2.57
H -2.42 -2.51 -3.14
F -1.65 2.51 2.20
C 0.01 0.59 0.44
C -0.07 -0.97 0.34
H 1.13 0.97 -1.37
C -1.44 -2.25 -2.78
H 1.83 -2.15 -3.56
C 1.25 1.10 -0.29
O -1.18 -1.46 1.07
C -0.14 -1.47 -1.08
F 0.31 3.25 1.70
H -1.86 -1.66 0.42
H -0.66 0.24 2.45
H 0.83 -1.39 0.78
C -1.23 1.19 -0.22
C 0.90 -2.05 -3.01
H 2.19 1.35 2.27
H -2.15 0.87 0.28
N 1.00 -1.59 -1.76
H 1.41 0.60 3.66
C -0.34 2.29 2.37
C 0.08 0.89 1.97
H -1.19 2.28 -0.20
H 1.82 -0.37 2.26
SMILES: C[C@@H](C(F)(F)F)C(C)(C)[C@@H](O)c1ncccn1

37
C13H15F5O3Si
H 3.42 -0.52 0.70
C 0.39 0.47 0.11
C -1.59 4.12 1.23
O -2.31 4.79 0.53
C -2.66 2.46 -1.02
F 0.07 -2.77 2.02
H 1.71 0.95 1.73
H 1.57 -4.12 0.27
C 0.17 2.41 1.55
C 2.73 -1.36 0.76
C 0.90 -3.91 -0.56
H -3.28 3.21 -0.54
F -2.29 2.92 -2.25
H -2.03 0.32 -1.89
H 3.27 -2.26 0.49
F -1.47 -3.81 0.94
O -1.14 0.09 -1.60
C 0.12 -2.60 -0.34
H 1.51 -3.83 -1.46
C -0.70 -2.71 0.92
H -1.70 5.35 2.61
H 2.56 -0.08 -2.24
H -0.60 -2.46 -1.14
H 0.52 3.00 2.38
Si 1.29 -1.10 -0.40
C -0.75 0.89 -0.58
F -1.52 -1.66 1.08
H 1.07 -0.80 -2.84
C -1.44 2.06 -0.23
H 2.47 -1.83 -2.46
C 1.90 -0.94 -2.15
C -0.96 2.83 0.85
F -3.45 1.36 -1.26
H 2.40 -1.47 1.80
H 0.23 -4.75 -0.68
O -1.26 4.50 2.48
C 0.83 1.25 1.18
SMILES: C[C@@H](C(F)(F)F)[Si](C)(C)c1ccc(C(=O)O)c(C(F)F)c1O

28
C8H13BF2O3S
H -1.78 0.84 2.48
C -1.08 1.09 1.67
C 0.68 -2.45 -0.48
H -2.29 -1.41 -0.47
C 1.15 -1.01 -0.68
H 0.49 -2.66 0.57
H 2.11 -0.89 -0.16
F 2.45 -1.59 -2.55
H 1.09 3.02 3.35
O -2.09 -1.15 -2.46
C 1.45 -0.76 -2.14
O 0.60 2.22 3.16
H 1.46 -3.14 -0.82
H 0.60 -0.91 -2.80
B -0.22 2.36 2.08
H -0.86 3.48 0.66
H 0.63 -0.20 2.00
H -0.83 0.94 -1.84
C -1.05 0.38 -0.93
H 0.80 1.01 -0.15
C -0.22 -0.13 1.32
S -2.09 1.40 0.17
F 1.90 0.51 -2.32
C 0.23 0.08 -0.12
C -1.87 -0.83 -1.31
O -0.26 3.54 1.42
H -0.80 -1.04 1.41
H -0.22 -2.67 -1.05
SMILES: C[C@@H](C(F)F)[C@@H]1C[C@@H](B(O)O)S[C@@H]1C=O

28
C8H13BF2O3S
H 1.64 2.75 -1.93
O 0.43 0.99 -4.26
H -2.59 1.25 1.14
C 0.02 -1.53 1.01
H 1.78 -2.34 1.96
F -2.14 -1.76 1.94
H 2.13 -1.38 0.53
H 0.09 -1.10 -1.80
H 1.69 -0.59 2.04
C -0.49 -0.36 0.16
H -0.69 -0.92 3.00
O -1.59 1.54 2.87
C -0.32 1.03 -1.85
H -1.54 -0.55 -0.07
B 0.62 1.53 -3.03
C 1.49 -1.45 1.40
C 0.24 -0.22 -1.18
H 0.47 1.14 1.46
H -1.33 0.83 -2.22
S -0.40 2.25 -0.50
H 1.07 1.31 -4.90
O 1.63 2.42 -2.83
F -0.51 -2.89 2.86
H 1.31 -0.10 -1.01
C -1.64 1.29 1.69
C -0.42 1.01 0.84
H -0.14 -2.44 0.43
C -0.82 -1.71 2.26
SMILES: C[C@@H](C(F)F)[C@@H]1C[C@H](B(O)O)S[C@H]1C=O

44
C14H26N2O2
H 0.85 1.59 0.88
C -0.56 1.81 -1.55
H -2.47 -1.64 -0.69
C 1.42 0.67 0.79
H 2.52 -4.10 1.32
C -1.35 0.78 -0.71
H 2.00 0.54 1.72
H -0.11 -0.43 1.60
H -1.25 -2.57 0.16
C -1.94 3.62 -0.75
H 3.20 -2.24 -0.23
H -0.20 1.35 -2.47
H 1.81 -0.49 -1.59
C 1.32 -2.52 2.22
N 1.16 -1.06 -2.12
H 2.87 1.52 -0.21
C -0.61 -0.56 -0.44
C 1.23 -1.87 0.83
C -1.67 -1.57 0.04
H -1.14 1.80 1.20
C 0.48 -0.52 0.68
H 0.81 -2.60 0.14
H 0.31 2.17 -1.01
O 2.31 0.75 -0.32
C -1.93 1.46 0.53
N -1.35 2.98 -1.91
H 3.46 -3.21 2.54
C -0.16 -1.07 -1.82
H 1.47 -1.75 2.99
H -2.19 0.49 -1.35
H -3.64 2.34 -0.45
H -2.55 4.47 -1.08
H -3.14 3.20 1.00
C -2.77 2.68 0.12
H 1.39 -1.28 -3.07
H -1.12 4.04 -0.15
C 2.77 -2.01 0.74
H 3.29 -1.14 1.16
H -2.55 0.77 1.09
H 0.51 -3.18 2.53
H -2.09 2.70 -2.55
C 2.67 -3.13 1.79
H -2.08 -1.27 1.00
O -0.99 -1.48 -2.62
SMILES: C[C@@](C(N)=O)([C@H]1CCCNC1)[C@H](CO)C1CCC1

34
C11H10ClF3N4O3S2
C -1.17 -0.60 1.40
H 2.06 -1.67 1.31
H -4.35 -0.25 -1.43
C 2.28 2.27 1.06
S 1.42 -2.20 -1.20
F 3.61 2.97 2.85
C 0.23 -0.63 0.75
F 3.47 4.27 1.14
S -2.10 0.13 -1.78
Cl -3.69 -2.20 -2.58
C -0.68 -0.90 -1.74
N -1.35 0.34 2.35
H 1.05 -1.22 2.66
H -3.33 -1.33 -0.41
O -1.99 -1.47 1.16
N 0.46 1.84 0.20
C 0.16 -1.16 -0.68
C 0.93 0.71 0.76
C 3.50 3.00 1.52
H -0.71 1.09 2.50
H -0.43 1.96 -0.28
C 0.83 -2.29 -2.80
H 1.35 -2.87 -3.53
C -3.49 -0.92 -1.40
N 2.10 0.95 1.33
H -2.24 0.35 2.83
C 1.03 -1.60 1.64
H 0.55 -2.57 1.62
O -2.03 1.07 -0.68
C -0.30 -1.55 -2.95
O -2.24 0.62 -3.11
N 1.32 2.85 0.38
H -0.85 -1.44 -3.88
F 4.61 2.45 1.02
SMILES: C[C@@](C(N)=O)(c1nc(C(F)(F)F)n[nH]1)c1sccc1S(=O)(=O)CCl